Computed geometry and vibrations (isolated molecules, Å, at the energy minimum)

NC[C@H]1C[C@@H]1/C=C\Oc1ccccc1, C12H15NO:

29
NC[C@H]1C[C@@H]1/C=C\Oc1ccccc1
C 2.1088 0.6163 -0.2718
H 2.6492 3.8641 0.4775
C 3.7083 1.5785 -1.7819
H 4.3730 1.4758 -2.6279
H -2.0586 -3.1978 1.8939
C 0.8967 -0.5648 1.3480
H 4.1859 3.6488 -1.4492
H -0.5740 -1.2019 2.6464
C -1.2263 -1.6034 0.5855
H 3.0366 -0.4712 -1.8579
H -4.0157 0.6605 -1.4676
H -3.1820 -1.6348 -1.2732
C -2.7112 -1.3938 0.7784
C -0.2887 -1.1137 1.6057
H 1.2956 1.9363 1.2163
C 1.9865 1.8314 0.3927
C 2.7450 2.9184 -0.0368
H 1.5650 -0.2017 2.1175
C 2.9664 0.4854 -1.3607
C 3.6053 2.7999 -1.1196
C -3.5352 -1.0364 -0.4230
C -2.1363 -2.7676 0.9064
H -2.9989 -0.8929 1.6936
H -2.3333 -3.4747 0.1139
H -0.8710 -1.5456 -0.4344
O 1.3811 -0.4954 0.0634
H -4.5782 -1.3074 -0.2510
N -3.4755 0.4049 -0.6523
H -2.5187 0.6827 -0.8316

Vibrational wavenumbers, cm⁻¹: 16, 31, 48, 75, 125, 151, 179, 220, 266, 287, 327, 379, 420, 433, 478, 492, 517, 586, 622, 682, 704, 764, 768, 800, 834, 840, 848, 878, 901, 910, 938, 966, 980, 982, 999, 1016, 1029, 1043, 1063, 1068, 1099, 1101, 1120, 1170, 1181, 1187, 1199, 1207, 1226, 1260, 1281, 1305, 1324, 1333, 1354, 1389, 1433, 1465, 1491, 1506, 1517, 1531, 1639, 1649, 1655, 1723, 2968, 3063, 3140, 3162, 3168, 3175, 3185, 3190, 3192, 3204, 3209, 3214, 3231, 3499, 3589
Zero-point energy: 154.7 kcal/mol
Entropy at 298.15 K (vibrations below 60 cm^-1 counted as 60): 482.4 J/(mol K)
Rotational constants (GHz): 1.382, 0.294, 0.273

NC[C@H]1C[C@H]1/C=C\c1cccs1, C10H13NS:

25
NC[C@H]1C[C@H]1/C=C\c1cccs1
H -0.5080 -3.1522 -0.8547
C 1.1267 0.7043 -1.0144
H -2.2413 1.3758 -0.5289
H 1.2681 -2.5249 -2.3027
C -0.3857 0.4357 3.5286
H -0.0237 -1.3341 -2.4165
C 1.9930 0.4403 -2.2174
H 1.4952 0.4537 -3.1781
C 1.6640 -0.6914 -1.2957
C -1.2303 1.1188 -0.2341
H 2.4459 -1.0269 -0.6277
C 0.7181 -1.7711 -1.7366
C -0.3077 1.0073 -1.2052
S 0.3549 0.3746 1.9885
H -0.6465 1.1641 -2.2225
H 1.6042 1.2200 -0.1916
C -2.0764 1.1427 2.1233
N 0.1313 -2.4228 -0.5688
C -1.0789 0.9337 1.1976
H 0.1723 0.1518 4.4045
C -1.6818 0.8619 3.4541
H 2.9988 0.8309 -2.2188
H -0.4081 -1.7500 -0.0374
H -2.3247 0.9684 4.3134
H -3.0593 1.4894 1.8411

Vibrational wavenumbers, cm⁻¹: 27, 50, 83, 111, 145, 201, 227, 269, 278, 330, 395, 445, 493, 534, 562, 615, 654, 702, 708, 749, 764, 804, 827, 844, 850, 870, 877, 916, 965, 972, 982, 1020, 1067, 1068, 1084, 1096, 1129, 1135, 1181, 1204, 1208, 1230, 1246, 1300, 1315, 1349, 1370, 1388, 1445, 1455, 1480, 1501, 1514, 1555, 1658, 1673, 2981, 3062, 3133, 3147, 3155, 3167, 3169, 3208, 3226, 3229, 3254, 3494, 3583
Zero-point energy: 131.1 kcal/mol
Entropy at 298.15 K (vibrations below 60 cm^-1 counted as 60): 449.9 J/(mol K)
Rotational constants (GHz): 1.569, 0.512, 0.484

NC[C@H]1C[C@@H]1/C=C/c1cccs1, C10H13NS:

25
NC[C@H]1C[C@@H]1/C=C/c1cccs1
C 1.4775 -2.4791 3.6174
C -0.6574 -0.7896 -0.3466
C -0.9558 0.1937 -1.4099
H 0.3888 -4.3820 3.8010
H -0.7983 -0.1677 -2.4208
H -0.4935 3.5171 -2.2521
C -0.2033 2.4713 -2.3633
S -0.3372 -3.0331 1.9046
C 0.5737 -3.4496 3.2956
H 1.5559 1.4460 -2.4750
H -0.3883 1.9803 -0.2458
H -2.7335 1.3220 -2.1519
N 1.2568 2.4060 -2.3580
H -1.1930 -1.7335 -0.4038
C 1.4289 -1.3795 2.7196
H 0.7646 0.3386 0.7027
H 1.6439 2.9328 -3.1289
H -0.6591 2.1066 -3.2933
H 2.1475 -2.5466 4.4603
C 0.4934 -1.5308 1.7265
C 0.2078 -0.5908 0.6565
C -2.1412 1.1248 -1.2699
H 2.0567 -0.5040 2.7952
H -2.6916 1.0798 -0.3422
C -0.7434 1.6672 -1.2179

Vibrational wavenumbers, cm⁻¹: 27, 48, 75, 103, 112, 153, 202, 262, 298, 326, 374, 422, 454, 501, 524, 585, 650, 704, 710, 769, 803, 814, 828, 843, 856, 872, 912, 914, 951, 981, 989, 1047, 1061, 1066, 1098, 1110, 1122, 1130, 1182, 1207, 1223, 1236, 1246, 1299, 1313, 1332, 1349, 1393, 1412, 1458, 1477, 1510, 1519, 1564, 1654, 1698, 2969, 3066, 3122, 3130, 3139, 3157, 3175, 3208, 3225, 3233, 3254, 3499, 3589
Zero-point energy: 130.9 kcal/mol
Entropy at 298.15 K (vibrations below 60 cm^-1 counted as 60): 460.5 J/(mol K)
Rotational constants (GHz): 2.104, 0.327, 0.296